## Calculated reaction enthalpies from bond strengths (gas phase, 298.15 K, bond dissociation enthalpies in kJ/mol, ±2 kJ/mol)

OB(O)N1CCCC1 + bromine (BrBr) → hydrogen bromide (Br) + OB(O)N1CCC(Br)C1; broken H-C in OB(O)N1CCCC1 417.9, Br-Br in bromine (BrBr) 192.5; formed H-Br in hydrogen bromide (Br) 364.7, C-Br in OB(O)N1CCC(Br)C1 300.4; ΔH 610.4 - 665.1 = -54.7 kJ/mol